Geometry (computed, isolated molecules, Å, at the energy minimum):

17
C7H8OS
S -0.694 2.118 0.311
H 1.997 -0.350 0.222
C 1.346 0.316 -0.343
C 0.129 0.615 0.479
H -2.325 -0.063 2.651
O 0.744 -2.446 -0.557
H -2.700 2.349 1.682
C 1.003 -0.337 -1.678
H 0.212 -2.245 -2.479
C 0.615 -1.786 -1.559
C -1.683 0.412 1.925
H 1.901 1.236 -0.528
C -0.518 -0.192 1.374
C -1.904 1.667 1.436
H 0.192 0.193 -2.184
H 1.856 -0.305 -2.364
H -0.171 -1.185 1.612
SMILES: O=CCCc1cccs1

22
C5H10O6S
C -2.280 0.353 -0.219
H 3.767 0.863 -0.065
C 2.998 0.792 0.702
H 1.787 0.367 -2.493
O 1.782 0.298 0.154
O -0.334 -0.238 -1.971
C -1.067 -1.987 0.724
H 2.839 1.773 1.155
C -0.116 0.554 -1.095
H 1.197 2.169 -0.466
O 2.007 1.166 -1.998
O -1.010 0.987 -0.193
S -2.394 -0.882 1.079
H -1.136 -2.764 1.482
H 3.303 0.086 1.467
H -0.121 -1.457 0.812
O -3.642 -1.547 0.850
H -2.474 -0.122 -1.177
O -2.126 -0.242 2.329
H -3.036 1.094 0.026
H -1.205 -2.405 -0.269
C 1.262 1.143 -0.833
SMILES: CO[C@@H](O)C(=O)OCS(C)(=O)=O